Calculated enthalpies of isomers of C16H22N2O3 (isolated molecules, 298.15 K, from a machine-learned potential, ±1.3 kJ/mol):

isomer: enthalpy above the lowest of these (kJ/mol)
CC(C)[C@@H]1CO[C@@H](CNc2ccccn2)[C@H](C=O)[C@H]1C=O: 0.0
CC(C)[C@@H]1CO[C@H](CNc2ccccn2)[C@@H](C=O)[C@@H]1C=O: 5.1
CC(C)[C@@H]1CO[C@H](CNc2ccccn2)[C@@H](C=O)[C@H]1C=O: 7.9
CC(C)[C@@H]1CO[C@@H](CNc2ccccn2)[C@@H](C=O)[C@@H]1C=O: 8.1